# Vibrations of O[C@@H](c1ccc(C(F)(F)F)c2c1SCC2)[C@@H]1C[C@@H]2S[C@H]12, C14H13F3OS2, calculated (gas phase, harmonic)

Harmonic vibrations (cm^-1): 28, 34, 45, 59, 97, 123, 140, 148, 158, 190, 225, 236, 261, 305, 314, 331, 372, 381, 408, 451, 489, 506, 514, 531, 536, 593, 608, 617, 634, 653, 686, 700, 731, 736, 768, 797, 810, 837, 853, 884, 889, 936, 956, 975, 985, 1006, 1008, 1011, 1038, 1053, 1096, 1104, 1127, 1152, 1158, 1166, 1178, 1199, 1206, 1210, 1231, 1236, 1261, 1273, 1292, 1307, 1308, 1316, 1332, 1353, 1355, 1379, 1430, 1454, 1477, 1485, 1491, 1524, 1623, 1642, 3024, 3039, 3066, 3069, 3084, 3118, 3141, 3147, 3200, 3204, 3212, 3223, 3678
Zero-point energy: 6.709 eV
Entropy at 298.15 K (vibrations below 60 cm^-1 counted as 60): 564.7 J/(mol K)
Rotational constants (GHz): 0.497, 0.178, 0.149